Effects of one substituent (calculated, isolated molecules, 298.15 K, machine-learned potential, ±0.6 kcal/mol)

**Bond dissociation enthalpy**

substituent: molecule, product, bond dissociation enthalpy (kcal/mol)
- 2-thienyl: CSCOC(=S)Cc1cccs1, CSCO[C]=S + [CH2]c1cccs1, 74.7
- 4-fluorophenyl: CSCOC(=S)Cc1ccc(F)cc1, CSCO[C]=S + [CH2]c1ccc(F)cc1, 78.1
- cyano: CSCOC(=S)CC#N, CSCO[C]=S + [CH2]C#N, 79.5
- cyclobutyl: CSCOC(=S)CC1CCC1, CSCO[C]=S + [CH2]C1CCC1, 89.3
- dihydroxyboryl: CSCOC(=S)CB(O)O, CSCO[C]=S + [CH2]B(O)O, 89.3
- H: CSCOC(C)=S, CSCO[C]=S + [CH3], 89.8
- 2-oxopropyl: CSCOC(=S)CCC(C)=O, CSCO[C]=S + [CH2]CC(C)=O, 90.8

**Deprotonation enthalpy**

substituent: molecule, product, deprotonation enthalpy (kcal/mol)
- carboxy: CSC(NC(=O)c1ccccc1)C(=O)O, CSC([N-]C(=O)c1ccccc1)C(=O)O, 330.4
- nitro: CSC(NC(=O)c1ccccc1)[N+](=O)[O-], CSC([N-]C(=O)c1ccccc1)[N+](=O)[O-], 332.8
- cyano: CSC(C#N)NC(=O)c1ccccc1, CSC(C#N)[N-]C(=O)c1ccccc1, 333.4
- acetamido: CSC(NC(C)=O)NC(=O)c1ccccc1, CSC([N-]C(=O)c1ccccc1)NC(C)=O, 336.7
- trifluoromethyl: CSC(NC(=O)c1ccccc1)C(F)(F)F, CSC([N-]C(=O)c1ccccc1)C(F)(F)F, 336.9
- hydroxy: CSC(O)NC(=O)c1ccccc1, CSC(O)[N-]C(=O)c1ccccc1, 338.4
- hydroxymethyl: CSC(CO)NC(=O)c1ccccc1, CSC(CO)[N-]C(=O)c1ccccc1, 339.6
- carbamoyl: CSC(NC(=O)c1ccccc1)C(N)=O, CSC([N-]C(=O)c1ccccc1)C(N)=O, 339.7
- fluoro: CSC(F)NC(=O)c1ccccc1, CSC(F)[N-]C(=O)c1ccccc1, 339.8
- acetoxy: CSC(NC(=O)c1ccccc1)OC(C)=O, CSC([N-]C(=O)c1ccccc1)OC(C)=O, 339.9
- methylthio: CSC(NC(=O)c1ccccc1)SC, CSC([N-]C(=O)c1ccccc1)SC, 340.5
- phenyl: CSC(NC(=O)c1ccccc1)c1ccccc1, CSC([N-]C(=O)c1ccccc1)c1ccccc1, 341.9
- ethynyl: C#CC(NC(=O)c1ccccc1)SC, C#CC([N-]C(=O)c1ccccc1)SC, 342.2
- formyl: CSC(C=O)NC(=O)c1ccccc1, CSC(C=O)[N-]C(=O)c1ccccc1, 342.8
- amino: CSC(N)NC(=O)c1ccccc1, CSC(N)[N-]C(=O)c1ccccc1, 343.2
- aminomethyl: CSC(CN)NC(=O)c1ccccc1, CSC(CN)[N-]C(=O)c1ccccc1, 343.6
- vinyl: C=CC(NC(=O)c1ccccc1)SC, C=CC([N-]C(=O)c1ccccc1)SC, 344.4
- cyclopropyl: CSC(NC(=O)c1ccccc1)C1CC1, CSC([N-]C(=O)c1ccccc1)C1CC1, 345.5
- methyl: CSC(C)NC(=O)c1ccccc1, CSC(C)[N-]C(=O)c1ccccc1, 346.1
- H: CSCNC(=O)c1ccccc1, CSC[N-]C(=O)c1ccccc1, 346.9

**Proton affinity**

substituent: molecule, product, proton affinity (kcal/mol)
- H: CC(=O)N(C)CCC#N, CC(=[OH+])N(C)CCC#N, 213.3
- 4-nitrophenyl: CN(CCC#N)C(=O)Cc1ccc([N+](=O)[O-])cc1, CN(CCC#N)C(=[OH+])Cc1ccc([N+](=O)[O-])cc1, 213.7
- acetoxy: CC(=O)OCC(=O)N(C)CCC#N, CC(=O)OCC(=[OH+])N(C)CCC#N, 217.9
- cyclopropyl: CN(CCC#N)C(=O)CC1CC1, CN(CCC#N)C(=[OH+])CC1CC1, 220.5
- 4-methylphenyl: Cc1ccc(CC(=O)N(C)CCC#N)cc1, Cc1ccc(CC(=[OH+])N(C)CCC#N)cc1, 222.1
- 2-oxopropyl: CC(=O)CCC(=O)N(C)CCC#N, CC(=O)CCC(=[OH+])N(C)CCC#N, 226.2